# Computed electron affinities of radicals (isolated molecules, 298.15 K, machine-learned potential, ±2 kJ/mol)

{"radical": "CC(C)(C[NH])S(C)(=O)=O", "anion": "CC(C)(C[NH-])S(C)(=O)=O", "electron_affinity_kj_per_mol": 149.4}
{"radical": "CS(=O)(=O)[C]1CC(C(F)(F)F)CO1", "anion": "CS(=O)(=O)[C-]1CC(C(F)(F)F)CO1", "electron_affinity_kj_per_mol": 189.8}
{"radical": "[NH]C1COC(=O)C1C(F)(F)F", "anion": "[NH-]C1COC(=O)C1C(F)(F)F", "electron_affinity_kj_per_mol": 190.2}
{"radical": "[O]C1CCC(c2ccncc2)CC1", "anion": "[O-]C1CCC(c2ccncc2)CC1", "electron_affinity_kj_per_mol": 218.8}
{"radical": "[CH2]S(=O)(=O)C(C)(C)CN", "anion": "[CH2-]S(=O)(=O)C(C)(C)CN", "electron_affinity_kj_per_mol": 231.6}
{"radical": "COc1cc(C[O])cc(C(=O)Nc2ncnn2C(C)(C)C)c1", "anion": "COc1cc(C[O-])cc(C(=O)Nc2ncnn2C(C)(C)C)c1", "electron_affinity_kj_per_mol": 250.7}
{"radical": "[CH2]S(=O)(=O)C1CC(C(F)(F)F)CO1", "anion": "[CH2-]S(=O)(=O)C1CC(C(F)(F)F)CO1", "electron_affinity_kj_per_mol": 251.4}
{"radical": "[CH2]S(=O)(=O)C1OCOO1", "anion": "[CH2-]S(=O)(=O)C1OCOO1", "electron_affinity_kj_per_mol": 259.1}
{"radical": "COCOC(=O)[CH]C(N)=O", "anion": "COCOC(=O)[CH-]C(N)=O", "electron_affinity_kj_per_mol": 279.3}
{"radical": "NC1COC(=O)[C]1C(F)(F)F", "anion": "NC1COC(=O)[C-]1C(F)(F)F", "electron_affinity_kj_per_mol": 282.1}
{"radical": "COc1cc(CO)cc(C(=O)[N]c2ncnn2C(C)(C)C)c1", "anion": "COc1cc(CO)cc(C(=O)[N-]c2ncnn2C(C)(C)C)c1", "electron_affinity_kj_per_mol": 308.1}
{"radical": "COCOC(=O)CC([NH])=O", "anion": "COCOC(=O)CC([NH-])=O", "electron_affinity_kj_per_mol": 319.9}
{"radical": "[NH]C(=O)c1cc(Cl)no1", "anion": "[NH-]C(=O)c1cc(Cl)no1", "electron_affinity_kj_per_mol": 352.8}
{"radical": "CP(COC(F)F)C1=NN=C(F)[N]1", "anion": "CP(COC(F)F)c1nnc(F)[n-]1", "electron_affinity_kj_per_mol": 367.2}